Computed proton affinities (gas phase, 298.15 K, machine-learned potential, ±2 kJ/mol):

**COC(O)(CC=O)c1ccc(C#N)cc1**

ion formed: atom, proton affinity (kJ/mol)
C[OH+]C(O)(CC=O)c1ccc(C#N)cc1: O, 834
COC(O)(CC=O)c1ccc(C#[NH+])cc1: N, 818
COC(O)(CC=[OH+])c1ccc(C#N)cc1: O, 817
COC([OH2+])(CC=O)c1ccc(C#N)cc1: O, 810

**NC(=O)CC=CC(=O)CO**

NC(=[OH+])CC=CC(=O)CO: O, 916

**C=CC(C)CCC=O**

C=CC(C)CCC=[OH+]: O, 818